Enthalpies of isomers (computed, gas phase, 298.15 K, ±0.011 eV):

**C8H14O2**

isomer	relative enthalpy (eV)
OCC[C@@H]1CC[C@H]1[C@@H]1CO1	2.226
C=C(/C=C/COC)CCO	1.980
OC[C@@H]1C[C@@H](C2CC2)CO1	1.521
C=C(C)CC(=O)CCOC	1.306
C=C(C)CC(O)(O)C1CC1	1.216
CC[C@@H](CC=O)CC(C)=O	0.386
C=C(C)CC(=O)OC(C)C	0.191
C=C(C)CCCCC(=O)O	0.000

**C10H11ClOS**

isomer	relative enthalpy (eV)
O=C1[C@@H](CCl)CC[C@H]1c1cccs1	0.005
O=C1[C@@H](CCl)CC[C@@H]1c1cccs1	0.000

**C14H13N3O**

isomer	relative enthalpy (eV)
Nc1ccc(/C=N\C(=O)Cc2ccncc2)cc1	0.051
Nc1ccc(/C=N/C(=O)Cc2ccncc2)cc1	0.000

**C10H17NO2Si**

isomer	relative enthalpy (eV)
C=C(C)[C@@H]1C(=O)NC(=O)[C@@H]1[Si](C)(C)C	0.152
C=C(C)[C@@H]1C(=O)NC(=O)[C@H]1[Si](C)(C)C	0.000